# Reaction enthalpies from bond strengths, computed (gas phase, 298.15 K, bond dissociation enthalpies in kJ/mol, ±2 kJ/mol)

CNC(=O)OCO + CCl (chloromethane) -> CCNC(=O)OCO + Cl (hydrogen chloride); broken C-H in CNC(=O)OCO 394.8, C-Cl in CCl (chloromethane) 349.7; formed C-C in CCNC(=O)OCO 353.3, H-Cl in Cl (hydrogen chloride) 431.1; ΔH 744.5 - 784.4 = -39.9 kJ/mol